Proton affinities (calculated, gas phase, 298.15 K, ±0.5 kcal/mol)

CC(=O)CC(O)CBr:

ion formed          atom  proton affinity (kcal/mol)
CC(=[OH+])CC(O)CBr  O     205.4

CC(=O)CC(O)CC(C)C:

ion formed             atom  proton affinity (kcal/mol)
CC(=[OH+])CC(O)CC(C)C  O     199.4

CC(=O)CC(O)CC1CC1:

ion formed             atom  proton affinity (kcal/mol)
CC(=[OH+])CC(O)CC1CC1  O     210.8

CC(=O)CC(O)CNC(C)=O:

ion formed               atom  proton affinity (kcal/mol)
CC(=O)CC(O)CNC(C)=[OH+]  O     224.0

CC(=O)CC(O)COS(C)(=O)=O:

ion formed                    atom  proton affinity (kcal/mol)
CC(=O)CC([OH2+])COS(C)(=O)=O  O     212.1
CC(=[OH+])CC(O)COS(C)(=O)=O   O     211.1

CC(=O)NCC(O)CC(C)C:

ion formed              atom  proton affinity (kcal/mol)
CC(=[OH+])NCC(O)CC(C)C  O     224.5